Distorted molecules, computed positions (Å) and forces (eV/Å, ±0.009). Atoms in the order of the SMILES, hydrogens last

**N#CCc1cccc(N=[N+]=[N-])c1**

Energy above the relaxed shape: 5.58 eV

{"atoms": ["N", "C", "C", "C", "C", "C", "C", "C", "N", "N", "N", "C", "H", "H", "H", "H", "H", "H"],
 "positions": [[1.89, -1.63, 3.62], [1.75, -1.6, 2.31], [1.75, -1.41, 1.06], [0.71, -0.54, 0.55], [-0.33, 0.13, 1.45], [-1.29, 0.86, 0.77], [-1.37, 1.06, -0.43], [-0.58, 0.51, -1.36], [-0.5, 0.67, -2.84], [-1.49, 1.47, -3.2], [-2.14, 2.08, -3.76], [0.45, -0.19, -0.93], [1.55, -2.45, 0.45], [2.62, -1.02, 0.54], [-0.28, -0.21, 2.48], [-2.0, 1.29, 1.54], [-2.3, 1.75, -0.9], [1.17, -0.79, -1.54]],
 "forces": [[-1.3, 0.12, -10.4], [2.08, -1.38, 19.86], [-0.34, -1.8, -11.5], [-6.86, 5.15, -1.39], [4.77, -3.78, -3.13], [-1.19, -0.34, 13.18], [-5.9, 5.07, -11.04], [1.33, 0.41, -4.05], [-2.8, 1.51, 1.99], [8.44, -7.38, 4.73], [-6.89, 6.24, -5.14], [5.58, -5.37, 4.83], [0.63, 1.91, 1.49], [1.0, -0.21, 0.59], [-0.53, 0.76, 0.13], [0.47, -0.22, -1.48], [2.39, -1.76, 1.54], [-0.87, 1.09, -0.2]]}

**CC(=O)OCC(=N)C(C)C**

Energy above the relaxed shape: 1.69 eV

{"atoms": ["C", "C", "O", "O", "C", "C", "N", "C", "C", "C", "H", "H", "H", "H", "H", "H", "H", "H", "H", "H", "H", "H", "H"],
 "positions": [[2.94, 0.01, -2.53], [1.88, -0.5, -1.54], [1.1, -1.29, -1.78], [2.06, 0.09, -0.25], [1.0, -0.38, 0.69], [-0.23, 0.49, 0.49], [-0.28, 1.52, -0.18], [-1.39, -0.1, 1.32], [-2.06, -1.05, 0.39], [-2.34, 1.03, 1.87], [3.09, -0.51, -3.37], [3.89, 0.08, -1.94], [2.74, 1.08, -2.83], [1.61, -0.16, 1.58], [0.84, -1.4, 0.51], [0.61, 1.77, -0.56], [-0.98, -0.68, 2.15], [-1.43, -1.87, -0.02], [-2.52, -0.59, -0.44], [-2.85, -1.65, 0.98], [-1.77, 1.71, 2.42], [-3.1, 0.54, 2.22], [-2.76, 1.57, 0.98]],
 "forces": [[0.52, 3.87, 4.27], [5.31, 4.94, 1.42], [-4.64, -4.32, -0.94], [-1.15, -1.46, -1.9], [2.75, 3.22, -0.86], [0.43, -2.84, 2.99], [-0.93, 2.12, -0.83], [0.42, 1.72, -0.56], [-1.31, -3.11, 1.43], [3.64, 0.47, -5.46], [0.11, -2.39, -2.84], [-0.79, -0.15, -0.7], [-0.08, -1.15, 0.49], [-1.24, -0.39, 0.34], [-0.46, -1.67, -0.02], [0.5, -0.11, -0.44], [0.12, 0.27, 0.0], [0.1, 0.71, 0.32], [-0.7, 0.78, -0.9], [0.75, 1.0, -0.98], [0.4, 0.95, 1.44], [-4.3, -2.24, 3.15], [0.55, -0.23, 0.57]]}